Electron affinities of radicals (computed, isolated molecules, 298.15 K, machine-learned potential, ±2 kJ/mol)

| radical | anion | electron affinity (kJ/mol) |
| --- | --- | --- |
| NC(=O)[C]1CCCC1S | NC(=O)[C-]1CCCC1S | 161.0 |
| NC(=O)C1CCCC1[S] | NC(=O)C1CCCC1[S-] | 263.4 |
| [O]CCc1ncco1 | [O-]CCc1ncco1 | 204.1 |
| CC(C[NH])CN(C)C | CC(C[NH-])CN(C)C | 77.5 |
| C1CSC2CC[N]C2C1 | C1CSC2CC[N-]C2C1 | 94.0 |
| [O]C1C2CCCC12 | [O-]C1C2CCCC12 | 142.3 |
| [NH]CN1CCC(F)C1 | [NH-]CN1CCC(F)C1 | 116.6 |
| [O]c1ccncc1CO | [O-]c1ccncc1CO | 320.9 |